Calculated isomers of C6H8O2 (gas phase, 298.15 K, ±0.016 eV)

isomer: enthalpy above the lowest of these (eV)
CC(=O)/C=C/[C@H]1CO1: 0.776
CC=C=CC(=O)OC: 0.403
C=CC[C@H]1COC1=O: 0.000